Calculated proton affinity by substituent (gas phase, 298.15 K, machine-learned potential, ±0.02 eV)

substituent	molecule	product	proton affinity (eV)
cyano	CCC(=N)OCC#N	CCC(=N)[OH+]CC#N	7.476
H	CCC(=N)OC	CCC(=N)[OH+]C	7.958
mercapto	CCC(=N)OCS	CCC(=N)[OH+]CS	7.977
chloromethyl	CCC(=N)OCCCl	CCC(=N)[OH+]CCCl	8.051
oxiranyl	CCC(=N)OCC1CO1	CCC(=N)[OH+]CC1CO1	8.276
carboxymethyl	CCC(=N)OCCC(=O)O	CCC(=N)[OH+]CCC(=O)O	8.334